Geometry and vibrations (calculated, gas phase, Å, at the energy minimum)

C=C[C@](N)(O)CC(N)=O, C5H10N2O2

19
C=C[C@](N)(O)CC(N)=O C5H10N2O2
C 0.007 -0.378 -0.803
H 0.392 2.396 -0.436
H 0.380 -1.167 1.514
H 2.598 2.891 0.490
C -0.816 -1.635 -0.622
O -0.925 -2.203 0.457
H -1.133 1.406 1.735
O 0.840 -0.318 1.459
N -1.410 -2.113 -1.737
H 2.588 1.260 1.378
C 0.896 1.693 0.216
H -1.720 -0.015 1.201
C 0.126 0.432 0.495
H 1.009 -0.676 -1.114
C 2.096 1.963 0.722
H -1.938 -2.964 -1.674
H -1.353 -1.628 -2.611
N -1.210 0.813 0.918
H -0.425 0.244 -1.586

Harmonic vibrations (cm^-1): 40, 82, 113, 190, 221, 297, 313, 341, 355, 381, 451, 492, 525, 571, 623, 648, 669, 711, 827, 880, 900, 941, 963, 993, 1019, 1025, 1097, 1142, 1231, 1257, 1267, 1293, 1320, 1412, 1430, 1459, 1490, 1630, 1665, 1699, 1742, 3059, 3113, 3158, 3176, 3258, 3494, 3579, 3609, 3712, 3753
Zero-point energy: 416.4 kJ/mol
Entropy at 298.15 K (vibrations below 60 cm^-1 counted as 60): 404.6 J/(mol K)
Rotational constants (GHz): 3.323, 1.004, 0.953

C=C[C@](N)(O)CC=O, C5H9NO2

17
C=C[C@](N)(O)CC=O C5H9NO2
H 1.429 -1.505 0.137
H -1.870 -2.378 -0.997
N 0.043 0.953 1.541
O 0.112 -2.277 -1.251
H 1.148 0.146 -1.542
C 0.455 2.053 -1.007
C 0.669 0.758 -0.788
H -1.822 -0.110 -0.039
H -1.314 -1.234 1.209
C 0.277 0.023 0.473
C -1.011 -0.776 0.260
H -0.153 0.436 2.388
C -0.915 -1.890 -0.741
O 1.329 -0.866 0.853
H 0.891 1.480 1.706
H 0.765 2.514 -1.934
H -0.033 2.673 -0.269

Harmonic vibrations (cm^-1): 85, 112, 164, 212, 295, 310, 320, 350, 436, 464, 535, 557, 648, 721, 750, 827, 897, 922, 962, 975, 1022, 1032, 1072, 1131, 1182, 1241, 1317, 1345, 1353, 1421, 1428, 1444, 1456, 1663, 1692, 1769, 2951, 3022, 3086, 3154, 3180, 3249, 3500, 3584, 3752
Zero-point energy: 368.4 kJ/mol
Entropy at 298.15 K (vibrations below 60 cm^-1 counted as 60): 376.7 J/(mol K)
Rotational constants (GHz): 2.979, 1.624, 1.417

C=C[C@](N)(O)CCCl, C5H10ClNO

18
C=C[C@](N)(O)CCCl C5H10ClNO
C -0.911 0.688 1.256
H -1.114 1.606 3.130
C 0.398 0.669 -0.842
H -0.137 -0.543 -2.550
C -0.159 -0.199 0.301
O 0.899 -0.800 1.035
H -1.825 1.106 0.852
H 1.483 -1.231 0.403
H -0.361 1.408 -1.107
C -0.523 0.960 2.498
C 0.734 -0.050 -2.129
H -0.613 -1.856 -0.788
Cl 1.979 -1.335 -1.918
N -1.104 -1.157 -0.244
H 1.266 1.206 -0.462
H 0.386 0.538 2.900
H 1.147 0.638 -2.860
H -1.545 -1.647 0.524

Harmonic vibrations (cm^-1): 62, 94, 135, 235, 261, 312, 338, 382, 404, 421, 466, 490, 614, 662, 694, 758, 881, 894, 940, 963, 993, 1008, 1024, 1071, 1129, 1200, 1230, 1254, 1266, 1318, 1343, 1364, 1418, 1466, 1476, 1496, 1670, 1699, 3048, 3102, 3112, 3158, 3166, 3176, 3258, 3492, 3576, 3800
Zero-point energy: 396.7 kJ/mol
Entropy at 298.15 K (vibrations below 60 cm^-1 counted as 60): 390.9 J/(mol K)
Rotational constants (GHz): 3.492, 0.950, 0.917

C=C[C@](N)(O)CCl, C4H8ClNO

15
C=C[C@](N)(O)CCl C4H8ClNO
H -0.834 -2.124 0.486
H 1.835 -0.123 -0.773
H -2.045 0.113 0.449
C -0.183 -0.246 0.066
C 0.869 0.363 -0.822
N -0.184 -1.673 -0.146
Cl -1.002 -0.625 2.650
H 0.250 1.110 1.682
H -0.478 -1.869 -1.093
H 1.457 1.790 -2.243
C 0.661 1.405 -1.623
O -1.416 0.390 -0.225
H 1.163 -0.428 1.754
C 0.214 0.039 1.513
H -0.308 1.878 -1.677

Harmonic vibrations (cm^-1): 82, 122, 206, 299, 303, 327, 378, 400, 463, 479, 599, 676, 770, 796, 858, 916, 968, 981, 1016, 1023, 1122, 1207, 1256, 1273, 1294, 1321, 1399, 1462, 1476, 1657, 1696, 3110, 3160, 3183, 3186, 3259, 3504, 3596, 3794
Zero-point energy: 320.7 kJ/mol
Entropy at 298.15 K (vibrations below 60 cm^-1 counted as 60): 365.2 J/(mol K)
Rotational constants (GHz): 4.297, 1.284, 1.241

C=C[C@](N)(O)Cc1ccc(C#N)cc1, C11H12N2O

26
C=C[C@](N)(O)Cc1ccc(C#N)cc1 C11H12N2O
H -0.780 -1.895 1.443
N 2.912 -1.485 -0.906
C -0.264 1.394 0.845
C 1.407 -0.485 0.678
H 3.084 -1.743 -1.870
H -0.245 -1.468 -1.040
C -2.286 -0.379 1.555
H 0.800 1.357 -3.349
C -1.546 1.871 1.070
C 0.030 0.034 0.969
C 1.571 0.320 -1.694
H -1.767 2.925 0.974
H 2.284 1.096 -1.438
H 0.068 -0.311 -3.026
C 0.767 0.464 -2.743
C -0.997 -0.841 1.331
C -3.893 1.469 1.651
H 2.160 0.262 0.926
H 1.604 -1.372 1.283
H 2.943 -2.334 -0.354
C -2.563 0.982 1.422
N -4.967 1.862 1.831
C 1.607 -0.892 -0.797
H -3.076 -1.061 1.836
H 0.521 2.085 0.571
O 0.627 -1.855 -1.170

Harmonic vibrations (cm^-1): 41, 48, 74, 90, 145, 151, 258, 274, 277, 299, 336, 366, 385, 413, 433, 438, 464, 522, 548, 558, 586, 656, 712, 714, 758, 771, 842, 858, 867, 884, 911, 957, 977, 992, 1007, 1014, 1030, 1042, 1117, 1121, 1146, 1200, 1219, 1227, 1239, 1309, 1311, 1321, 1343, 1358, 1384, 1443, 1458, 1484, 1548, 1610, 1660, 1665, 1696, 2280, 3052, 3111, 3154, 3167, 3186, 3189, 3210, 3211, 3248, 3499, 3587, 3787
Zero-point energy: 551.7 kJ/mol
Entropy at 298.15 K (vibrations below 60 cm^-1 counted as 60): 476.5 J/(mol K)
Rotational constants (GHz): 1.650, 0.355, 0.337

C=C[C@](N)(O)Cc1ccc(N)cc1, C10H14N2O

27
C=C[C@](N)(O)Cc1ccc(N)cc1 C10H14N2O
H -1.261 3.501 -0.278
C -0.232 1.673 -0.729
C -2.479 1.787 0.156
N -3.547 2.528 0.666
H 0.614 -1.477 -1.609
H 0.915 -3.484 2.020
H 0.655 2.186 -1.078
O 2.377 0.398 0.539
C -1.316 2.420 -0.282
H -4.441 2.073 0.586
H 1.486 0.023 -1.942
H 3.477 -0.952 -1.283
H -3.591 3.475 0.330
C -2.529 0.392 0.128
H 0.608 -1.097 1.717
H -3.426 -0.116 0.460
H 3.711 -1.697 0.147
C 0.926 -0.525 -1.180
C 1.415 -2.963 1.215
C -0.268 0.278 -0.748
C -1.440 -0.344 -0.316
H -1.501 -1.425 -0.328
C 1.909 -0.832 -0.035
H 1.610 0.904 0.828
C 1.255 -1.653 1.049
H 2.043 -3.537 0.550
N 3.032 -1.534 -0.585

Harmonic vibrations (cm^-1): 44, 61, 72, 111, 179, 251, 276, 278, 306, 317, 350, 357, 364, 406, 423, 434, 479, 514, 537, 588, 636, 652, 707, 727, 770, 807, 834, 843, 865, 888, 907, 956, 958, 976, 1004, 1020, 1035, 1039, 1085, 1102, 1144, 1162, 1200, 1216, 1238, 1304, 1311, 1320, 1337, 1354, 1360, 1411, 1455, 1472, 1479, 1559, 1630, 1657, 1660, 1675, 1692, 3041, 3106, 3150, 3165, 3166, 3168, 3182, 3186, 3246, 3500, 3566, 3586, 3668, 3782
Zero-point energy: 600.0 kJ/mol
Entropy at 298.15 K (vibrations below 60 cm^-1 counted as 60): 465.2 J/(mol K)
Rotational constants (GHz): 1.782, 0.438, 0.394